Conformers, computed (isolated molecules, atoms numbered as in the SMILES, hydrogens last, machine-learned potential, ±0.1 kcal/mol)

**CC/C=C/C=N/c1ccc(C(F)(F)F)cc1**

conformer,shape,relative energy (kcal/mol)
1,C1-C2-C3-C4 0°; C3-C4-C5-N6 -179°; C5-N6-C7-C8 -93°; C9-C10-C11-F12 -89°,0.00
2,C1-C2-C3-C4 -119°; C3-C4-C5-N6 -180°; C5-N6-C7-C8 -91°; C9-C10-C11-F12 31°,0.08
3,C1-C2-C3-C4 0°; C3-C4-C5-N6 4°; C5-N6-C7-C8 47°; C9-C10-C11-F12 -11°,1.52

**CC/C=C\C=N/c1ccc(C(F)(F)F)cc1**

conformer,shape,relative energy (kcal/mol)
1,C1-C2-C3-C4 -114°; C3-C4-C5-N6 -179°; C5-N6-C7-C8 -107°; C9-C10-C11-F12 29°,0.00
2,C1-C2-C3-C4 115°; C3-C4-C5-N6 179°; C5-N6-C7-C8 -87°; C9-C10-C11-F12 -152°,0.02
3,C1-C2-C3-C4 114°; C3-C4-C5-N6 -178°; C5-N6-C7-C8 76°; C9-C10-C11-F12 -99°,0.02
4,C1-C2-C3-C4 -122°; C3-C4-C5-N6 58°; C5-N6-C7-C8 57°; C9-C10-C11-F12 -98°,2.12

**CC/C=C\C=N\c1ccc(C(F)(F)F)cc1**

conformer,shape,relative energy (kcal/mol)
1,C1-C2-C3-C4 -117°; C3-C4-C5-N6 -180°; C5-N6-C7-C8 137°; C9-C10-C11-F12 -178°,0.00
2,C1-C2-C3-C4 112°; C3-C4-C5-N6 179°; C5-N6-C7-C8 45°; C9-C10-C11-F12 -110°,0.02
3,C1-C2-C3-C4 -89°; C3-C4-C5-N6 14°; C5-N6-C7-C8 -47°; C9-C10-C11-F12 83°,2.19

**CC/C=C/C=N/c1cccs1**

conformer,shape,relative energy (kcal/mol)
1,C1-C2-C3-C4 1°; C3-C4-C5-N6 -180°; C5-N6-C7-C8 -34°,0.00
2,C1-C2-C3-C4 119°; C3-C4-C5-N6 180°; C5-N6-C7-C8 -33°,0.03
3,C1-C2-C3-C4 -118°; C3-C4-C5-N6 -7°; C5-N6-C7-C8 -34°,2.67

**CC/N=C/C=C/C(F)(F)F**

conformer,shape,relative energy (kcal/mol)
1,C1-C2-N3-C4 -119°; N3-C4-C5-C6 -180°; C5-C6-C7-F8 -122°,0.00
2,C1-C2-N3-C4 179°; N3-C4-C5-C6 180°; C5-C6-C7-F8 1°,1.83
3,C1-C2-N3-C4 121°; N3-C4-C5-C6 5°; C5-C6-C7-F8 1°,2.00
4,C1-C2-N3-C4 180°; N3-C4-C5-C6 0°; C5-C6-C7-F8 0°,3.92

**CC/N=C/C=C\C(F)(F)F**

conformer,shape,relative energy (kcal/mol)
1,C1-C2-N3-C4 -119°; N3-C4-C5-C6 180°; C5-C6-C7-F8 -60°,0.00
2,C1-C2-N3-C4 116°; N3-C4-C5-C6 178°; C5-C6-C7-F8 -176°,0.02
3,C1-C2-N3-C4 -122°; N3-C4-C5-C6 37°; C5-C6-C7-F8 38°,4.74